# Conformers (calculated, isolated molecules, atoms numbered as in the SMILES, hydrogens last, machine-learned potential, ±0.1 kcal/mol)

## CN(C)[C@@H]1C[C@](NO)(N(C)C)Cc2ccccc21

| conformer | shape | energy above the lowest (kcal/mol) |
| --- | --- | --- |
| 1 | C1-N2-C4-C5 -70°; C5-C6-N7-O8 -44°; C6-N7-O8-H29 -92°; C5-C6-N9-C10 -171° | 0.00 |
| 2 | C1-N2-C4-C5 -68°; C5-C6-N7-O8 -42°; C6-N7-O8-H29 -125°; C5-C6-N9-C10 47° | 1.42 |
| 3 | C1-N2-C4-C5 -161°; C5-C6-N7-O8 -175°; C6-N7-O8-H29 37°; C5-C6-N9-C10 49°; hydrogen bond O8-H···N9 2.08 Å | 2.97 |
| 4 | C1-N2-C4-C5 -71°; C5-C6-N7-O8 68°; C6-N7-O8-H29 121°; C5-C6-N9-C10 -43° | 3.79 |

## CN(C)[C@@H]1C[C@@H](O)C[C@@H]1F

| conformer | shape | energy above the lowest (kcal/mol) |
| --- | --- | --- |
| 1 | C1-N2-C4-C5 -64°; C5-C6-O7-H21 -66° | 0.00 |
| 2 | C1-N2-C4-C5 174°; C5-C6-O7-H21 -180° | 0.56 |
| 3 | C1-N2-C4-C5 -83°; C5-C6-O7-H21 -66° | 0.95 |
| 4 | C1-N2-C4-C5 173°; C5-C6-O7-H21 59° | 1.43 |
| 5 | C1-N2-C4-C5 -178°; C5-C6-O7-H21 178° | 1.48 |

## CN(C)[C@@H]1C[C@H](O)C[C@@H]1F

| conformer | shape | energy above the lowest (kcal/mol) |
| --- | --- | --- |
| 1 | C1-N2-C4-C5 175°; C5-C6-O7-H21 -62° | 0.00 |
| 2 | C1-N2-C4-C5 64°; C5-C6-O7-H21 -63° | 1.62 |
| 3 | C1-N2-C4-C5 49°; C5-C6-O7-H21 -64° | 1.82 |
| 4 | C1-N2-C4-C5 172°; C5-C6-O7-H21 63° | 2.24 |
| 5 | C1-N2-C4-C5 -63°; C5-C6-O7-H21 173° | 2.43 |